**Calculated electron affinities of radicals (gas phase, 298.15 K, machine-learned potential, ±0.5 kcal/mol)**

{"radical": "[CH2]C(=O)Nc1nc(C(F)(F)F)co1", "anion": "[CH2-]C(=O)Nc1nc(C(F)(F)F)co1", "electron_affinity_kcal_per_mol": 54.7}
{"radical": "CC(=O)[N]c1nc(C(F)(F)F)co1", "anion": "CC(=O)[N-]c1nc(C(F)(F)F)co1", "electron_affinity_kcal_per_mol": 77.0}
{"radical": "[CH2]C(=O)Nc1nc(C(N)=O)co1", "anion": "[CH2-]C(=O)Nc1nc(C(N)=O)co1", "electron_affinity_kcal_per_mol": 54.4}
{"radical": "CC(=O)[N]c1nc(C(N)=O)co1", "anion": "CC(=O)[N-]c1nc(C(N)=O)co1", "electron_affinity_kcal_per_mol": 72.7}
{"radical": "CC(=O)Nc1nc(C([NH])=O)co1", "anion": "CC(=O)Nc1nc(C([NH-])=O)co1", "electron_affinity_kcal_per_mol": 74.6}
{"radical": "[CH2]C(=O)Nc1nc(CN)co1", "anion": "[CH2-]C(=O)Nc1nc(CN)co1", "electron_affinity_kcal_per_mol": 49.2}
{"radical": "CC(=O)[N]c1nc(CN)co1", "anion": "CC(=O)[N-]c1nc(CN)co1", "electron_affinity_kcal_per_mol": 65.9}
{"radical": "CC(=O)Nc1nc(C[NH])co1", "anion": "CC(=O)Nc1nc(C[NH-])co1", "electron_affinity_kcal_per_mol": 27.6}
{"radical": "[CH2]C(=O)Nc1nc(Cl)co1", "anion": "[CH2-]C(=O)Nc1nc(Cl)co1", "electron_affinity_kcal_per_mol": 52.2}
{"radical": "CC(=O)[N]c1nc(Cl)co1", "anion": "CC(=O)[N-]c1nc(Cl)co1", "electron_affinity_kcal_per_mol": 70.9}
{"radical": "[CH2]C(=O)Nc1nc(F)co1", "anion": "[CH2-]C(=O)Nc1nc(F)co1", "electron_affinity_kcal_per_mol": 51.9}
{"radical": "CC(=O)[N]c1nc(F)co1", "anion": "CC(=O)[N-]c1nc(F)co1", "electron_affinity_kcal_per_mol": 68.9}
{"radical": "[CH2]C(=O)Nc1nc(O)co1", "anion": "[CH2-]C(=O)Nc1nc(O)co1", "electron_affinity_kcal_per_mol": 49.9}
{"radical": "CC(=O)[N]c1nc(O)co1", "anion": "CC(=O)[N-]c1nc(O)co1", "electron_affinity_kcal_per_mol": 61.9}
{"radical": "CC(=O)Nc1nc([O])co1", "anion": "CC(=O)Nc1nc([O-])co1", "electron_affinity_kcal_per_mol": 51.4}
{"radical": "[CH2]C(=O)Nc1nc(OC(C)=O)co1", "anion": "[CH2-]C(=O)Nc1nc(OC(C)=O)co1", "electron_affinity_kcal_per_mol": 49.7}
{"radical": "CC(=O)[N]c1nc(OC(C)=O)co1", "anion": "CC(=O)[N-]c1nc(OC(C)=O)co1", "electron_affinity_kcal_per_mol": 68.6}
{"radical": "[CH2]C(=O)Oc1coc(NC(C)=O)n1", "anion": "[CH2-]C(=O)Oc1coc(NC(C)=O)n1", "electron_affinity_kcal_per_mol": 55.8}
{"radical": "[CH2]C(=O)Nc1nc([N+](=O)[O-])co1", "anion": "[CH2-]C(=O)Nc1nc([N+](=O)[O-])co1", "electron_affinity_kcal_per_mol": 58.3}
{"radical": "CC(=O)[N]c1nc([N+](=O)[O-])co1", "anion": "CC(=O)[N-]c1nc([N+](=O)[O-])co1", "electron_affinity_kcal_per_mol": 82.6}
{"radical": "[CH2]C(=O)Nc1ncco1", "anion": "[CH2-]C(=O)Nc1ncco1", "electron_affinity_kcal_per_mol": 47.4}
{"radical": "CC(=O)[N]c1ncco1", "anion": "CC(=O)[N-]c1ncco1", "electron_affinity_kcal_per_mol": 63.7}
{"radical": "[CH2]C(=O)Oc1coc(C#N)n1", "anion": "[CH2-]C(=O)Oc1coc(C#N)n1", "electron_affinity_kcal_per_mol": 61.9}
{"radical": "[CH2]C(=O)Oc1coc(C(C)C)n1", "anion": "[CH2-]C(=O)Oc1coc(C(C)C)n1", "electron_affinity_kcal_per_mol": 49.9}
{"radical": "[CH2]C(=O)Oc1coc(C(F)(F)F)n1", "anion": "[CH2-]C(=O)Oc1coc(C(F)(F)F)n1", "electron_affinity_kcal_per_mol": 58.9}